# Conformers, calculated (gas phase, atoms numbered as in the SMILES, hydrogens last, machine-learned potential, ±0.004 eV)

## O=C(O)[C@@H](CCl)Cc1ccco1

| conformer | shape | energy above the lowest (eV) |
| --- | --- | --- |
| 1 | O1-C2-O3-H13 1°; O1-C2-C4-C5 -129°; C2-C4-C5-Cl6 62°; C2-C4-C7-C8 178°; C4-C7-C8-C9 116° | 0.000 |
| 2 | O1-C2-O3-H13 -2°; O1-C2-C4-C5 -3°; C2-C4-C5-Cl6 -174°; C2-C4-C7-C8 -67°; C4-C7-C8-C9 -106° | 0.012 |
| 3 | O1-C2-O3-H13 0°; O1-C2-C4-C5 40°; C2-C4-C5-Cl6 68°; C2-C4-C7-C8 177°; C4-C7-C8-C9 115° | 0.036 |
| 4 | O1-C2-O3-H13 0°; O1-C2-C4-C5 0°; C2-C4-C5-Cl6 -170°; C2-C4-C7-C8 -57°; C4-C7-C8-C9 95° | 0.041 |
| 5 | O1-C2-O3-H13 0°; O1-C2-C4-C5 -54°; C2-C4-C5-Cl6 -65°; C2-C4-C7-C8 61°; C4-C7-C8-C9 -105° | 0.044 |

## O=C(O)[C@@H](CCl)Cc1cccs1

| conformer | shape | energy above the lowest (eV) |
| --- | --- | --- |
| 1 | O1-C2-O3-H13 1°; O1-C2-C4-C5 -129°; C2-C4-C5-Cl6 62°; C2-C4-C7-C8 177°; C4-C7-C8-C9 103° | 0.000 |
| 2 | O1-C2-O3-H13 -1°; O1-C2-C4-C5 3°; C2-C4-C5-Cl6 -173°; C2-C4-C7-C8 -65°; C4-C7-C8-C9 -93° | 0.001 |
| 3 | O1-C2-O3-H13 0°; O1-C2-C4-C5 41°; C2-C4-C5-Cl6 69°; C2-C4-C7-C8 179°; C4-C7-C8-C9 105° | 0.036 |
| 4 | O1-C2-O3-H13 0°; O1-C2-C4-C5 -42°; C2-C4-C5-Cl6 -66°; C2-C4-C7-C8 178°; C4-C7-C8-C9 112° | 0.042 |
| 5 | O1-C2-O3-H13 -1°; O1-C2-C4-C5 -54°; C2-C4-C5-Cl6 -66°; C2-C4-C7-C8 61°; C4-C7-C8-C9 81° | 0.069 |